Vibrations, computed (gas phase, harmonic)

**C=C(C)C[C@H](C(=O)O)C1CCC1, C10H16O2**

Vibrational wavenumbers, cm⁻¹: 29, 49, 62, 73, 117, 128, 171, 187, 226, 250, 335, 390, 400, 446, 483, 545, 601, 634, 676, 722, 752, 789, 814, 830, 858, 912, 924, 939, 953, 964, 991, 1001, 1033, 1043, 1069, 1091, 1142, 1150, 1163, 1202, 1224, 1249, 1262, 1263, 1275, 1278, 1301, 1312, 1334, 1358, 1369, 1417, 1442, 1452, 1482, 1487, 1493, 1494, 1503, 1522, 1705, 1808, 3027, 3031, 3044, 3060, 3068, 3072, 3073, 3088, 3103, 3117, 3126, 3127, 3139, 3141, 3232, 3759
Zero-point energy: 6.657 eV
Entropy at 298.15 K (vibrations below 60 cm^-1 counted as 60): 474.6 J/(mol K)
Rotational constants (GHz): 1.515, 0.594, 0.540

**C=C(C)C[C@H](C(=O)O)c1ccc(C(F)(F)F)cc1, C13H13F3O2**

Vibrational wavenumbers, cm⁻¹: 4, 31, 45, 53, 60, 66, 103, 123, 168, 186, 197, 244, 249, 299, 340, 370, 400, 413, 416, 424, 471, 517, 541, 583, 586, 614, 632, 654, 660, 698, 738, 758, 794, 835, 848, 858, 875, 904, 917, 977, 987, 997, 1002, 1021, 1038, 1072, 1091, 1105, 1130, 1158, 1178, 1205, 1208, 1222, 1245, 1255, 1286, 1318, 1340, 1357, 1360, 1403, 1415, 1420, 1452, 1461, 1467, 1490, 1504, 1558, 1630, 1668, 1708, 1814, 3028, 3031, 3068, 3090, 3095, 3131, 3151, 3185, 3191, 3206, 3218, 3235, 3763
Zero-point energy: 6.485 eV
Entropy at 298.15 K (vibrations below 60 cm^-1 counted as 60): 564.0 J/(mol K)
Rotational constants (GHz): 0.937, 0.174, 0.167